Calculated forces (meV/Å, ±9) and positions (Å), distorted molecules. Atoms in the order of the SMILES, hydrogens last

# COCC[C@@H](CC=O)c1ccc(F)cc1

Energy above the relaxed shape: 2212 meV

C1: force (-2813, 3236, 2552); at (-2.038, 1.500, -2.642)
O2: force (1464, -316, 491); at (-1.248, 1.843, -1.539)
C3: force (1530, 2540, 1007); at (-1.744, 1.321, -0.330)
C4: force (1298, 1718, -3926); at (-0.709, 1.545, 0.806)
C5: force (-554, -1539, 4288); at (0.622, 0.852, 0.472)
C6: force (369, -656, -5063); at (1.640, 1.154, 1.713)
C7: force (607, 921, 371); at (3.067, 0.723, 1.285)
O8: force (-1054, 133, 1250); at (3.491, 0.480, 0.165)
C9: force (2709, 3072, -5412); at (0.401, -0.689, 0.328)
C10: force (-384, -116, 3476); at (-0.142, -1.450, 1.237)
C11: force (-773, -1313, 903); at (-0.298, -2.819, 1.100)
C12: force (1818, -397, -5061); at (0.005, -3.358, -0.066)
F13: force (21, 1310, 1022); at (-0.161, -4.687, -0.422)
C14: force (-1173, -1623, 2242); at (0.591, -2.551, -1.188)
C15: force (-3038, -1146, 6980); at (0.825, -1.248, -1.029)
H16: force (358, 26, -1090); at (-1.593, 1.958, -3.481)
H17: force (1277, -1388, -1386); at (-3.034, 2.093, -2.363)
H18: force (-51, -1474, -404); at (-2.262, 0.475, -2.685)
H19: force (-634, -2780, -233); at (-1.923, 0.321, -0.436)
H20: force (-913, 310, -22); at (-2.637, 1.836, -0.036)
H21: force (-1058, -937, 2448); at (-1.099, 1.235, 1.696)
H22: force (-340, -790, 61); at (-0.497, 2.645, 0.863)
H23: force (654, 508, -1730); at (1.062, 1.275, -0.365)
H24: force (187, 610, 325); at (1.639, 2.214, 1.873)
H25: force (-633, -1088, 2083); at (1.362, 0.636, 2.555)
H26: force (-244, -356, -532); at (3.788, 0.794, 2.150)
H27: force (-295, -152, -386); at (-0.312, -1.019, 2.232)
H28: force (-233, 10, 368); at (-0.658, -3.459, 1.880)
H29: force (176, -1149, -1217); at (0.816, -2.990, -2.105)
H30: force (1722, 2829, -3407); at (1.104, -0.591, -1.700)

Bond to hydrogen, length, relaxed length, force on H away from its neighbour:
C1–H16 1.054 1.086 1030
C1–H17 1.192 1.095 -2081
C1–H18 1.050 1.094 1466
C3–H19 1.021 1.097 2857
C3–H20 1.072 1.097 903
C4–H21 1.020 1.094 2825
C4–H22 1.122 1.092 -836
C5–H23 1.036 1.090 1883
C6–H24 1.072 1.095 651
C6–H25 1.027 1.095 2428
C7–H26 1.128 1.105 -586
C10–H27 1.098 1.082 -364
C11–H28 1.071 1.080 340
C14–H29 1.041 1.080 1594
C15–H30 0.980 1.080 4721

# COC[C@@H](C=O)/C=C/C(=O)O

Energy above the relaxed shape: 1117 meV

C1: force (-928, 2842, 155); at (2.341, 1.835, 0.043)
O2: force (-1466, -2183, 1141); at (1.651, 0.745, -0.381)
C3: force (376, -811, -3408); at (1.198, -0.003, 0.816)
C4: force (1170, -369, 1336); at (0.449, -1.239, 0.286)
C5: force (-100, 2410, -1808); at (0.254, -2.251, 1.475)
O6: force (372, -196, 1084); at (0.593, -2.011, 2.589)
C7: force (1856, -4811, 605); at (-0.843, -1.005, -0.419)
C8: force (258, 7319, 1061); at (-1.360, 0.104, -0.728)
C9: force (-3009, -632, -3360); at (-2.660, 0.228, -1.328)
O10: force (1320, 2187, 1478); at (-3.320, -0.727, -1.785)
O11: force (-1418, -1601, -229); at (-3.065, 1.553, -1.573)
H12: force (861, -927, -702); at (1.685, 2.549, 0.670)
H13: force (219, 39, 170); at (2.629, 2.388, -0.851)
H14: force (992, -155, 607); at (3.191, 1.570, 0.620)
H15: force (-739, 1029, 1083); at (0.527, 0.595, 1.355)
H16: force (108, -145, 463); at (2.080, -0.275, 1.370)
H17: force (-228, 243, -142); at (1.137, -1.802, -0.369)
H18: force (-660, -1659, -16); at (-0.273, -3.107, 1.152)
H19: force (4, -8, 243); at (-1.363, -1.900, -0.765)
H20: force (-1457, -2253, -979); at (-0.805, 1.111, -0.401)
H21: force (2470, -320, 1217); at (-3.987, 1.524, -2.036)

Bond to hydrogen, length, relaxed length, force on H away from its neighbour:
C1–H12 1.155 1.095 -1444
C1–H13 1.090 1.085 -62
C1–H14 1.061 1.093 1164
C3–H15 1.048 1.098 1617
C3–H16 1.076 1.093 363
C4–H17 1.104 1.099 -182
C5–H18 1.056 1.104 1679
C7–H19 1.091 1.086 -72
C8–H20 1.195 1.078 -2842
O11–H21 1.032 0.965 -2743

# C=CCC(OC)(OC)c1ccc(N)cc1

Energy above the relaxed shape: 473 meV

C1: force (924, 876, 362); at (-3.341, -0.649, 1.707)
C2: force (-1514, -243, 304); at (-2.035, -0.414, 1.452)
C3: force (1433, -186, -311); at (-1.137, -1.418, 0.845)
C4: force (-1671, -2054, 396); at (-0.365, -0.851, -0.406)
O5: force (28, -36, 421); at (0.331, -1.987, -0.900)
C6: force (-1204, 655, -1537); at (1.120, -1.745, -2.041)
O7: force (-208, 324, -611); at (-1.266, -0.359, -1.362)
C8: force (-144, -308, 1249); at (-2.266, -1.257, -1.863)
C9: force (862, 2395, -99); at (0.541, 0.215, 0.006)
C10: force (1240, 1486, 505); at (1.658, -0.056, 0.755)
C11: force (-1554, -2557, -413); at (2.576, 0.995, 1.153)
C12: force (-1904, -67, -1299); at (2.326, 2.289, 0.828)
N13: force (1844, 880, 1214); at (3.183, 3.278, 1.152)
C14: force (1130, 1124, 731); at (1.167, 2.566, 0.040)
C15: force (-1248, -1679, -680); at (0.323, 1.585, -0.343)
H16: force (226, -19, -186); at (-3.972, 0.092, 2.193)
H17: force (-182, -697, -288); at (-3.802, -1.590, 1.531)
H18: force (265, 239, 28); at (-1.644, 0.558, 1.693)
H19: force (-695, 306, -457); at (-0.337, -1.756, 1.553)
H20: force (-97, -118, -12); at (-1.683, -2.303, 0.535)
H21: force (126, 41, 181); at (1.882, -0.986, -1.880)
H22: force (-190, 200, -15); at (1.588, -2.692, -2.316)
H23: force (1183, -746, 996); at (0.433, -1.350, -2.882)
H24: force (-87, 209, -16); at (-1.828, -2.232, -2.106)
H25: force (241, 161, -15); at (-2.718, -0.813, -2.744)
H26: force (615, 65, -589); at (-3.071, -1.399, -1.098)
H27: force (181, -416, 111); at (1.874, -1.064, 1.042)
H28: force (557, -55, 378); at (3.438, 0.708, 1.707)
H29: force (-165, 154, -486); at (3.751, 3.074, 1.972)
H30: force (-371, 216, -147); at (2.860, 4.222, 1.178)
H31: force (-40, -299, -33); at (0.982, 3.609, -0.224)
H32: force (416, 149, 316); at (-0.557, 1.781, -0.964)

Bond to hydrogen, length, relaxed length, force on H away from its neighbour:
C1–H16 1.088 1.080 -227
C1–H17 1.063 1.083 744
C2–H18 1.075 1.084 319
C3–H19 1.120 1.091 -877
C3–H20 1.085 1.091 148
C6–H21 1.087 1.091 144
C6–H22 1.092 1.085 -251
C6–H23 1.156 1.091 -1683
C8–H24 1.096 1.090 -217
C8–H25 1.085 1.086 -22
C8–H26 1.120 1.091 -853
C10–H27 1.070 1.083 458
C11–H28 1.064 1.084 663
N13–H29 1.018 1.006 -514
N13–H30 0.998 1.006 321
C14–H31 1.092 1.082 -271
C15–H32 1.095 1.079 -487

# C#C/C=C/C=C\C=C/C1CC1

Energy above the relaxed shape: 4449 meV

C1: force (-3387, 1272, -1259); at (4.125, 0.461, -0.995)
C2: force (-4143, 883, 134); at (3.030, 0.799, -1.340)
C3: force (431, -18, 3603); at (1.594, 1.176, -1.672)
C4: force (7794, -2795, -1597); at (0.447, 1.328, -0.802)
C5: force (-36, 2272, -2870); at (-0.794, 1.561, -1.305)
C6: force (-4523, 2204, -840); at (-1.861, 1.528, -0.542)
C7: force (-2937, 6660, -16); at (-1.968, 1.008, 0.791)
C8: force (3709, -6861, 3521); at (-1.536, -0.068, 1.242)
C9: force (-923, 8540, -2380); at (-0.783, -1.189, 0.544)
C10: force (-10054, -13830, 3117); at (-0.844, -2.400, 1.025)
C11: force (8255, 3944, -1870); at (0.375, -1.987, 1.135)
H12: force (4473, -1644, 1486); at (4.971, 0.116, -0.678)
H13: force (-642, 668, -2628); at (1.574, 1.511, -2.636)
H14: force (-1040, 200, 833); at (0.775, 0.948, 0.146)
H15: force (-837, -925, 1525); at (-0.721, 2.061, -2.337)
H16: force (1821, -1608, 753); at (-2.807, 2.125, -0.937)
H17: force (561, -953, -1836); at (-2.466, 1.680, 1.600)
H18: force (55, -79, -859); at (-1.663, -0.244, 2.336)
H19: force (16, -49, -585); at (-0.734, -1.042, -0.509)
H20: force (-1085, 326, 550); at (-0.863, -3.237, 0.296)
H21: force (1714, 834, -2734); at (-1.505, -2.684, 2.034)
H22: force (1539, 1232, 3105); at (0.670, -1.610, 2.012)
H23: force (-759, -276, 847); at (1.182, -2.156, 0.388)

Bond to hydrogen, length, relaxed length, force on H away from its neighbour:
C1–H12 0.967 1.061 4987
C3–H13 1.021 1.083 2714
C4–H14 1.073 1.083 347
C5–H15 1.149 1.084 -1825
C6–H16 1.186 1.084 -2512
C7–H17 1.164 1.085 -2067
C8–H18 1.115 1.086 -836
C9–H19 1.064 1.081 573
C10–H20 1.110 1.079 -588
C10–H21 1.239 1.080 -3331
C11–H22 0.999 1.080 3645
C11–H23 1.113 1.080 -1077

# N#CC[C@@H]1C[C@@H]1[C@@H]1CO1

Energy above the relaxed shape: 267 meV

N1: force (22, 32, 50); at (-0.526, 0.758, 3.407)
C2: force (-23, -43, -60); at (-0.848, 0.165, 2.469)
C3: force (-2, 25, -9); at (-1.242, -0.547, 1.249)
C4: force (-52, 69, -18); at (-1.296, 0.394, 0.067)
C5: force (239, -115, 77); at (-0.972, -0.126, -1.306)
C6: force (775, 223, 743); at (-0.023, 0.813, -0.618)
C7: force (-2226, -3225, -5120); at (1.331, 0.362, -0.065)
C8: force (-385, 499, 1080); at (2.223, -0.369, -1.031)
O9: force (301, 779, 290); at (1.466, -1.101, -0.062)
H10: force (-3, 1, 2); at (-2.216, -1.006, 1.417)
H11: force (12, -7, -5); at (-0.523, -1.343, 1.072)
H12: force (-41, -5, 5); at (-2.065, 1.150, 0.132)
H13: force (47, 24, 7); at (-1.544, 0.244, -2.142)
H14: force (-24, -7, 10); at (-0.658, -1.159, -1.371)
H15: force (-71, 19, -23); at (0.002, 1.834, -0.975)
H16: force (1470, 1668, 2984); at (1.714, 0.844, 0.720)
H17: force (68, -147, -49); at (3.287, -0.333, -0.840)
H18: force (-108, 210, 35); at (1.920, -0.536, -2.057)

Bond to hydrogen, length, relaxed length, force on H away from its neighbour:
C3–H10 1.090 1.090 3
C3–H11 1.087 1.087 14
C4–H12 1.080 1.080 26
C5–H13 1.078 1.078 -22
C5–H14 1.082 1.082 -1
C6–H15 1.082 1.082 24
C7–H16 0.998 1.085 3718
C8–H17 1.082 1.082 53
C8–H18 1.083 1.083 -35

# O=C(O)NBr

Energy above the relaxed shape: 681 meV

O1: force (-1441, -506, 3168); at (-0.501, -0.756, 1.374)
C2: force (1650, -1818, -3985); at (0.008, -0.322, 0.420)
O3: force (701, 7950, -2757); at (0.603, -1.115, -0.506)
N4: force (-1214, 2691, 344); at (0.091, 0.960, 0.038)
Br5: force (110, -530, 584); at (0.113, 1.553, -1.756)
H6: force (-423, -8093, 2823); at (0.561, -1.917, -0.226)
H7: force (616, 307, -179); at (-0.699, 1.424, 0.493)

Bond to hydrogen, length, relaxed length, force on H away from its neighbour:
O3–H6 0.851 0.963 8582
N4–H7 1.023 1.008 -416

# C#CC[C@@H](O)[Si](C)(C)C

Energy above the relaxed shape: 270 meV

C1: force (-978, -861, -1786); at (0.801, 2.808, 3.045)
C2: force (1082, 1070, 2268); at (0.346, 2.323, 2.005)
C3: force (-1452, 29, 369); at (-0.108, 1.629, 0.808)
C4: force (999, -203, -422); at (0.518, 0.250, 0.705)
O5: force (-152, 168, 623); at (0.260, -0.542, 1.851)
Si6: force (891, 332, -399); at (-0.119, -0.748, -0.776)
C7: force (-292, -2359, -910); at (-1.930, -0.936, -0.575)
C8: force (324, -586, 1694); at (0.769, -2.374, -0.805)
C9: force (-1052, 1008, 1339); at (0.318, 0.202, -2.348)
H10: force (-4, -117, -281); at (1.096, 3.268, 3.964)
H11: force (35, 37, -218); at (0.120, 2.230, -0.066)
H12: force (1112, 130, -153); at (-1.233, 1.524, 0.877)
H13: force (-527, 25, -201); at (1.625, 0.384, 0.633)
H14: force (-119, -252, -157); at (0.534, -0.016, 2.618)
H15: force (-51, 260, 94); at (-2.169, -1.417, 0.374)
H16: force (-768, 1342, 109); at (-2.453, -0.038, -0.710)
H17: force (487, 618, 691); at (-2.338, -1.632, -1.368)
H18: force (-375, 44, 73); at (1.858, -2.257, -0.918)
H19: force (-254, -384, -619); at (0.428, -3.004, -1.599)
H20: force (249, 723, -1060); at (0.588, -2.948, 0.160)
H21: force (-218, -724, -988); at (-0.009, -0.283, -3.227)
H22: force (891, 11, -109); at (1.359, 0.419, -2.405)
H23: force (173, -310, 47); at (-0.202, 1.179, -2.344)

Bond to hydrogen, length, relaxed length, force on H away from its neighbour:
C1–H10 1.069 1.062 -293
C3–H11 1.085 1.092 203
C3–H12 1.132 1.091 -1127
C4–H13 1.117 1.099 -506
O5–H14 0.970 0.963 -295
C7–H15 1.090 1.091 -22
C7–H16 1.048 1.090 1519
C7–H17 1.131 1.091 -1040
C8–H18 1.101 1.091 -374
C8–H19 1.069 1.091 767
C8–H20 1.137 1.090 -1304
C9–H21 1.056 1.091 1223
C9–H22 1.065 1.090 879
C9–H23 1.107 1.092 -355

# CN(Cc1ccncc1)C(=O)CC(F)(F)F

Energy above the relaxed shape: 1490 meV

C1: force (2263, 5129, 462); at (-1.836, -0.694, -0.458)
N2: force (-702, -1891, -2568); at (-0.711, -0.806, 0.490)
C3: force (-1273, 1064, 1227); at (0.441, -1.653, -0.028)
C4: force (-3223, -3758, 3456); at (1.331, -0.796, -0.926)
C5: force (2685, 5210, 1430); at (1.976, 0.212, -0.384)
C6: force (-1414, -626, 5431); at (2.775, 1.023, -1.296)
N7: force (1411, 211, -5242); at (2.883, 0.666, -2.486)
C8: force (-1442, -933, 2160); at (2.233, -0.361, -3.014)
C9: force (1418, 229, -5405); at (1.388, -1.152, -2.197)
C10: force (-70, 1101, 118); at (-0.677, -0.319, 1.722)
O11: force (671, -137, 1115); at (0.312, -0.448, 2.410)
C12: force (-1006, -173, 462); at (-1.825, 0.557, 2.231)
C13: force (298, -2094, 3535); at (-1.713, 2.050, 1.827)
F14: force (582, 455, 183); at (-0.599, 2.568, 2.324)
F15: force (-380, 179, 36); at (-2.731, 2.745, 2.336)
F16: force (-108, 584, -3402); at (-1.697, 2.189, 0.571)
H17: force (67, -459, -19); at (-2.621, -0.058, -0.045)
H18: force (-408, -812, 820); at (-1.457, -0.086, -1.343)
H19: force (-1186, -3441, -890); at (-2.191, -1.562, -0.808)
H20: force (575, 78, 146); at (0.922, -1.984, 0.879)
H21: force (34, 466, -418); at (0.023, -2.562, -0.475)
H22: force (26, -952, -1400); at (1.873, 0.576, 0.685)
H23: force (-148, -248, -204); at (3.313, 1.898, -0.921)
H24: force (402, -58, -1191); at (2.296, -0.556, -4.043)
H25: force (212, 274, 773); at (0.824, -1.949, -2.705)
H26: force (57, 555, -638); at (-1.793, 0.421, 3.330)
H27: force (657, 45, 23); at (-2.841, 0.240, 1.920)

Bond to hydrogen, length, relaxed length, force on H away from its neighbour:
C1–H17 1.091 1.081 -323
C1–H18 1.139 1.091 -1207
C1–H19 1.001 1.090 3716
C3–H20 1.079 1.087 355
C3–H21 1.096 1.091 -229
C5–H22 1.134 1.081 -1628
C6–H23 1.093 1.081 -341
C8–H24 1.049 1.083 1203
C9–H25 1.101 1.082 -664
C12–H26 1.108 1.086 -699
C12–H27 1.109 1.086 -621